Geometry (computed, isolated molecules, Å, at the energy minimum)

25
C10H11NO2S
O 2.589 0.631 0.795
C -2.015 -0.340 -1.531
H 2.101 -0.563 3.776
H 1.487 1.988 -2.527
N 0.655 -0.188 1.696
C -0.210 -0.226 0.591
H -1.833 -1.014 1.785
H -2.723 -0.388 -2.349
C -2.395 -0.744 -0.259
C -1.501 -0.691 0.807
C -0.716 0.129 -1.746
C 1.958 0.236 1.756
C 2.548 0.203 3.146
S -0.315 0.629 -3.380
H 2.391 1.174 3.615
C 1.395 1.155 -3.220
H 2.033 0.333 -2.906
O -4.207 -1.590 1.030
H -4.410 -1.251 -0.943
H 1.195 0.540 -0.820
H 0.248 -0.491 2.563
H 3.616 0.033 3.062
C -3.774 -1.232 -0.041
C 0.188 0.186 -0.688
H 1.693 1.481 -4.213

Structure: CSc1cc(C=O)cc(NC(C)=O)c1